Computed torsional energies (gas phase, the rest relaxed at each angle, atoms numbered as in the SMILES, hydrogens last, ±0.4 kJ/mol):

**O=C[C@@H]1CC(=O)N1**

O1-C2-C3-C4 angle (degrees)	energy (kJ/mol)
0	10.0
15	12.1
30	12.9
45	11.7
60	8.7
75	4.9
90	1.7
105	0.5
120	1.8
135	5.3
150	9.7
165	11.9
180	10.1
195	6.4
210	3.1
225	0.8
240	0.0
255	0.7
270	2.7
285	4.9
300	6.3
315	6.7
330	7.0
345	8.0

**N[C@@H]1CC=CC(=O)C1**

H9-N1-C2-C3 angle (degrees)	energy (kJ/mol)
0	9.7
15	8.8
30	5.9
45	3.0
60	1.9
75	3.2
90	6.3
105	9.8
120	11.8
135	10.4
150	6.6
165	2.6
180	0.5
195	0.9
210	3.2
225	6.1
240	7.7
255	6.4
270	3.4
285	0.7
300	0.0
315	1.5
330	4.6
345	7.9

**CO[SiH2]c1ccccc1**

C1-O2-Si3-C4 angle (degrees)	energy (kJ/mol)
0	7.1
15	5.8
30	3.2
45	0.9
60	0.0
75	1.4
90	4.2
105	7.1
120	7.9
135	5.7
150	4.8
165	3.4
180	3.3
195	3.4
210	4.8
225	5.7
240	7.9
255	7.1
270	4.2
285	1.4
300	0.0
315	0.9
330	3.2
345	5.8

**O=C=Cc1ccccc1**

C2-C3-C4-C5 angle (degrees)	energy (kJ/mol)
0	0.0
15	0.6
30	2.6
45	5.7
60	9.6
75	13.0
90	14.6
105	13.2
120	9.7
135	5.8
150	2.6
165	0.6
180	0.0
195	0.6
210	2.6
225	5.8
240	9.7
255	13.2
270	14.6
285	13.0
300	9.6
315	5.7
330	2.6
345	0.6